Bond dissociation enthalpies of C#CCCN(C=O)CO (computed, gas phase, 298.15 K, ±0.5 kcal/mol)

bond	radicals formed	bond dissociation enthalpy (kcal/mol)
C-H	[C]#CCCN(C=O)CO + [H] (hydrogen atom)	133.5
C-C	[C]#C + [CH2]CN(C=O)CO	126.0
O-H	C#CCCN(C=O)C[O] + [H] (hydrogen atom)	106.8
C-H	C#CC[CH]N(C=O)CO + [H] (hydrogen atom)	97.6
C-N	C#CC[CH2] + O=C[N]CO	95.7
C-N	C#CCC[N]C=O + [CH2]O	95.7
C-H	C#CCCN([C]=O)CO + [H] (hydrogen atom)	95.2
C-N	C#CCC[N]CO + [CH]=O (formyl radical)	95.2
C-H	C#CCCN([CH]O)C=O + [H] (hydrogen atom)	93.0
C-O	C#CCCN([CH2])C=O + [OH] (hydroxyl radical)	92.3
C-H	C#C[CH]CN(C=O)CO + [H] (hydrogen atom)	90.8
C-C	C#C[CH2] + [CH2]N(C=O)CO	73.2